# Bond dissociation enthalpies, computed (isolated molecules, 298.15 K, from a machine-learned potential, ±0.02 eV)

## CC(=O)Oc1cc(C(F)(F)F)on1

bond: radicals formed | bond dissociation enthalpy (eV)
- C-O: C[C]=O (acetyl radical) + [O]c1cc(C(F)(F)F)on1 | 3.485
- C-C: [CH3] (methyl radical) + O=[C]Oc1cc(C(F)(F)F)on1 | 4.163
- C-H: [CH2]C(=O)Oc1cc(C(F)(F)F)on1 + [H] (hydrogen atom) | 4.274
- C-O: CC([O])=O + FC(F)(F)c1c[c]no1 | 4.473
- C-C: CC(=O)Oc1c[c]on1 + F[C](F)F | 4.826
- C-F: CC(=O)Oc1cc([C](F)F)on1 + [F] (fluorine atom) | 5.117
- C-H: CC(=O)Oc1[c]c(C(F)(F)F)on1 + [H] (hydrogen atom) | 5.317

## CC(C)C1CCC(=O)C(S)C1

- C-S: CC(C)C1C[CH]C(=O)CC1 + [SH] (sulfanyl radical) | 2.858
- C-H: CC(C)C1CCC(=O)[C](S)C1 + [H] (hydrogen atom) | 3.437
- C-C: C[CH]C (isopropyl radical) + O=C1CC[CH]CC1S | 3.722
- C-C: [CH3] (methyl radical) + C[CH]C1CCC(=O)C(S)C1 | 3.775
- S-H: CC(C)C1CCC(=O)C([S])C1 + [H] (hydrogen atom) | 3.799
- C-H: CC(C)C1C[CH]C(=O)C(S)C1 + [H] (hydrogen atom) | 3.959
- C-H: C[C](C)C1CCC(=O)C(S)C1 + [H] (hydrogen atom) | 4.178
- C-H: CC(C)[C]1CCC(=O)C(S)C1 + [H] (hydrogen atom) | 4.211
- C-H: CC(C)C1[CH]C(S)C(=O)CC1 + [H] (hydrogen atom) | 4.228
- C-H: CC(C)C1[CH]CC(=O)C(S)C1 + [H] (hydrogen atom) | 4.267
- C-H: [CH2]C(C)C1CCC(=O)C(S)C1 + [H] (hydrogen atom) | 4.404

## CC(C)(C)c1cnc(C(=O)O)nc1

- C-C: [CH3] (methyl radical) + C[C](C)c1cnc(C(=O)O)nc1 | 3.274
- C-C: CC(C)(C)c1cn[c]nc1 + O=[C]O | 4.315
- C-C: C[C](C)C (tert-butyl radical) + O=C(O)c1nc[c]cn1 | 4.432
- C-H: [CH2]C(C)(C)c1cnc(C(=O)O)nc1 + [H] (hydrogen atom) | 4.436
- C-H: CC(C)(C)c1[c]nc(C(=O)O)nc1 + [H] (hydrogen atom) | 4.601
- O-H: CC(C)(C)c1cnc(C([O])=O)nc1 + [H] (hydrogen atom) | 4.769
- C-O: CC(C)(C)c1cnc([C]=O)nc1 + [OH] (hydroxyl radical) | 4.773